Conformers (computed, isolated molecules, atoms numbered as in the SMILES, hydrogens last, machine-learned potential, ±0.4 kJ/mol):

COc1ccccc1[C@@H](N)Oc1nsc(NO)n1:

conformer: shape | energy above the lowest (kJ/mol)
1: C1-O2-C3-C4 74°; C7-C8-C9-N10 123°; C8-C9-N10-H27 -179°; C8-C9-O11-C12 78°; C9-O11-C12-N13 8° | 0.0
2: C1-O2-C3-C4 -3°; C7-C8-C9-N10 -96°; C8-C9-N10-H27 -30°; C8-C9-O11-C12 169°; C9-O11-C12-N13 -1° | 0.7
3: C1-O2-C3-C4 7°; C7-C8-C9-N10 124°; C8-C9-N10-H27 -179°; C8-C9-O11-C12 69°; C9-O11-C12-N13 -159° | 3.3
4: C1-O2-C3-C4 -4°; C7-C8-C9-N10 -99°; C8-C9-N10-H27 40°; C8-C9-O11-C12 76°; C9-O11-C12-N13 6° | 6.9

C=C(/C=C\C1CCC1)[C@@H]1CO1:

1: C1-C2-C3-C4 -166°; C3-C4-C5-C6 -112°; C1-C2-C9-C10 70° | 0.0
2: C1-C2-C3-C4 -45°; C3-C4-C5-C6 -143°; C1-C2-C9-C10 71° | 1.8
3: C1-C2-C3-C4 44°; C3-C4-C5-C6 -112°; C1-C2-C9-C10 73° | 2.0
4: C1-C2-C3-C4 -42°; C3-C4-C5-C6 -146°; C1-C2-C9-C10 -43° | 8.3

COc1cnc(Cl)c([N+](=O)[O-])c1:

1: C1-O2-C3-C4 -180°; C6-C8-N9-O10 139° | 0.0
2: C1-O2-C3-C4 -1°; C6-C8-N9-O10 47° | 1.5

COC(=O)N[C@@H](O)[C@@H](c1ccccc1S(C)(=O)=O)S(N)(=O)=O:

1: C1-O2-C3-O4 -5°; O2-C3-N5-C6 -162°; C3-N5-C6-O7 -53°; N5-C6-O7-H28 42°; N5-C6-C8-C9 61°; hydrogen bond O7-H···O4 1.82 Å; hydrogen bond N20-H···O7 2.14 Å | 0.0
2: C1-O2-C3-O4 -3°; O2-C3-N5-C6 5°; C3-N5-C6-O7 68°; N5-C6-O7-H28 -66°; N5-C6-C8-C9 63°; hydrogen bond N5-H···O17 2.14 Å; hydrogen bond N20-H···O7 2.07 Å | 3.0
3: C1-O2-C3-O4 1°; O2-C3-N5-C6 -163°; C3-N5-C6-O7 132°; N5-C6-O7-H28 151°; N5-C6-C8-C9 -52°; hydrogen bond O7-H···O18 1.91 Å; hydrogen bond N20-H···O4 2.03 Å | 8.2
4: C1-O2-C3-O4 -1°; O2-C3-N5-C6 -174°; C3-N5-C6-O7 61°; N5-C6-O7-H28 -66°; N5-C6-C8-C9 60°; hydrogen bond N5-H···O17 1.99 Å; hydrogen bond O7-H···O4 2.21 Å | 16.0
5: C1-O2-C3-O4 0°; O2-C3-N5-C6 168°; C3-N5-C6-O7 63°; N5-C6-O7-H28 -61°; N5-C6-C8-C9 -76°; hydrogen bond N5-H···O22 2.04 Å; hydrogen bond O7-H···O4 2.04 Å; hydrogen bond N20-H···O17 2.07 Å | 23.2

COC(=O)[C@@H]1[C@@H]2N[C@@H]2[C@H]1N(C)c1ccc(CO)cc1Cl:

1: C1-O2-C3-O4 -1°; O2-C3-C5-C6 -100°; C8-C9-N10-C11 -72°; C9-N10-C12-C13 22°; C14-C15-C16-O17 133° | 0.0
2: C1-O2-C3-O4 0°; O2-C3-C5-C6 -117°; C8-C9-N10-C11 47°; C9-N10-C12-C13 -110°; C14-C15-C16-O17 -132°; hydrogen bond N7-H···O4 2.23 Å | 9.1
3: C1-O2-C3-O4 -1°; O2-C3-C5-C6 -115°; C8-C9-N10-C11 54°; C9-N10-C12-C13 -28°; C14-C15-C16-O17 -49°; hydrogen bond N7-H···O4 2.24 Å | 9.7
4: C1-O2-C3-O4 1°; O2-C3-C5-C6 59°; C8-C9-N10-C11 170°; C9-N10-C12-C13 -23°; C14-C15-C16-O17 16° | 12.1
5: C1-O2-C3-O4 0°; O2-C3-C5-C6 -119°; C8-C9-N10-C11 55°; C9-N10-C12-C13 -29°; C14-C15-C16-O17 -19°; hydrogen bond N7-H···O4 2.23 Å | 13.1

CS(=O)(=O)[C@@]12CC[C@@H](C(=O)N[C@H]3NCCS3)[C@@H]1CCS2:

1: C1-S2-C5-C6 -175°; C7-C8-C9-O10 -133°; C8-C9-N11-C12 158°; C9-N11-C12-N13 147°; hydrogen bond N11-H···O3 2.09 Å | 0.0
2: C1-S2-C5-C6 179°; C7-C8-C9-O10 -119°; C8-C9-N11-C12 -171°; C9-N11-C12-N13 -54°; hydrogen bond N11-H···O3 2.16 Å; hydrogen bond N13-H···O10 2.07 Å | 2.4
3: C1-S2-C5-C6 71°; C7-C8-C9-O10 18°; C8-C9-N11-C12 -164°; C9-N11-C12-N13 71° | 3.7
4: C1-S2-C5-C6 72°; C7-C8-C9-O10 117°; C8-C9-N11-C12 173°; C9-N11-C12-N13 107° | 4.7
5: C1-S2-C5-C6 -172°; C7-C8-C9-O10 136°; C8-C9-N11-C12 176°; C9-N11-C12-N13 111° | 6.0